**Calculated conformers of O=[N+]([O-])C=C=CCc1ccncc1 (gas phase, atoms numbered as in the SMILES, hydrogens last, ±0.004 eV)**

conformer: shape | energy above the lowest (eV)
- 1: O1-N2-C4-C5 180°; C5-C6-C7-C8 0°; C6-C7-C8-C9 110° | 0.000
- 2: O1-N2-C4-C5 3°; C5-C6-C7-C8 111°; C6-C7-C8-C9 -50° | 0.001
- 3: O1-N2-C4-C5 1°; C5-C6-C7-C8 -120°; C6-C7-C8-C9 84° | 0.052